Calculated enthalpies of homolysis of C#Cc1ccc(O)nc1 (isolated molecules, 298.15 K, ±0.02 eV)

| bond | radicals formed | enthalpy of homolysis (eV) |
| --- | --- | --- |
| C-C | [C]#C + Oc1cc[c]cn1 | 6.135 |
| C-O | C#Cc1cc[c]nc1 + [OH] | 5.014 |
| C-H | [C]#Cc1ccc(O)nc1 + [H] | 5.635 |
| C-H | C#Cc1[c]cc(O)nc1 + [H] | 4.938 |
| C-H | C#Cc1c[c]c(O)nc1 + [H] | 4.984 |
| O-H | C#Cc1ccc([O])nc1 + [H] | 4.113 |
| C-H | C#Cc1[c]nc(O)cc1 + [H] | 4.751 |